## Isomers (calculated, isolated molecules, 298.15 K)

### C12H17NO (±0.2 kcal/mol)

| isomer | ΔH relative to the lowest isomer listed (kcal/mol) |
| --- | --- |
| CN(C)[C@H]1CC[C@@H]1Oc1ccccc1 | 0.0 |
| CN(C)[C@H]1CC[C@H]1Oc1ccccc1 | 3.8 |

### C12H15N7O4S (±0.3 kcal/mol)

| isomer | ΔH relative to the lowest isomer listed (kcal/mol) |
| --- | --- |
| O=C(N[C@]12CC[C@H](NO)C[C@H]1c1nnsc1NCO2)c1ncon1 | 0.0 |
| O=C(N[C@]12CC[C@@H](NO)C[C@H]1c1nnsc1NCO2)c1ncon1 | 0.6 |
| O=C(N[C@]12CC[C@H](NO)C[C@@H]1c1nnsc1NCO2)c1ncon1 | 0.7 |
| O=C(N[C@]12CC[C@@H](NO)C[C@@H]1c1nnsc1NCO2)c1ncon1 | 1.7 |

### C12H11N7O3S (±1 kcal/mol)

| isomer | ΔH relative to the lowest isomer listed (kcal/mol) |
| --- | --- |
| CC(=O)OC(=O)c1snnc1[C@H](CN)Cc1ncnnc1C#N | 0.0 |
| Cc1cncnc1/C=N/c1c[nH]cc1S(=O)(=O)Nc1ncno1 | 3.2 |

### C16H18O (±0.7 kcal/mol)

| isomer | ΔH relative to the lowest isomer listed (kcal/mol) |
| --- | --- |
| Cc1ccc([C@H]2CC[C@@H](c3ccco3)C2)cc1 | 0.0 |
| c1ccc(C[C@H]2CC[C@@H](c3ccco3)C2)cc1 | 1.6 |
| CC(=O)C[C@@H]1C=C[C@H](c2ccc(C)cc2)C=C1 | 5.9 |
| C=C(C)[C@@H]1C=C[C@H](c2ccc(OC)cc2)C=C1 | 30.5 |
| C=CC[C@@H]1C=C[C@H](c2ccc(OC)cc2)C=C1 | 33.8 |
| c1ccc(O[C@@H]2C=C[C@H](C3CCC3)C=C2)cc1 | 37.4 |
| COc1ccc([C@@H]2C=C[C@H](C3CC3)C=C2)cc1 | 39.8 |
| CC#C[C@H]1CCC=C[C@@H]1c1ccc(OC)cc1 | 42.7 |